**Computed reaction enthalpies from bond strengths (isolated molecules, 298.15 K, bond dissociation enthalpies in kJ/mol, ±3 kJ/mol)**

O=S(=O)(NCc1ccccc1)c1cccc(S)c1 + [H][H] → NS(=O)(=O)c1cccc(S)c1 + Cc1ccccc1; broken N-C in O=S(=O)(NCc1ccccc1)c1cccc(S)c1 342.0, H-H in [H][H] 435.4; formed N-H in NS(=O)(=O)c1cccc(S)c1 453.1, C-H in Cc1ccccc1 374.7; ΔH 777.4 - 827.8 = -50.4 kJ/mol